Geometry, computed (gas phase, Å, at the energy minimum)

COC(=O)[C@@H](C=O)Oc1ccccc1O, C10H10O5:

25
C10H10O5
H -2.93 1.96 1.31
H -2.33 2.11 2.97
C 0.76 -0.96 -0.66
C -0.34 -1.77 -0.95
H 1.17 1.33 0.38
H 1.92 -0.39 -3.79
O 1.43 1.39 3.33
O -0.87 2.12 1.50
C 1.57 -0.47 -1.67
O -1.14 -2.27 0.02
C 0.86 0.58 1.13
H -2.27 3.52 1.88
O -1.37 -0.06 1.75
H 2.43 0.14 -1.41
O 1.08 -0.73 0.67
C 1.74 0.75 2.36
H -0.02 -1.84 -4.32
H 2.70 0.22 2.28
H -1.46 -2.71 -2.49
C 1.29 -0.77 -3.00
C -2.20 2.44 1.95
C -0.61 -2.08 -2.28
C -0.59 0.82 1.49
C 0.20 -1.59 -3.29
H -1.03 -1.74 0.82

Rotational constants (GHz): 1.047, 0.393, 0.351

CC[C@@H]1CCC[C@H]1C(C)(C)C, C11H22:

33
C11H22
H 2.62 -0.60 -0.51
H 0.64 -0.61 2.66
H -0.50 3.00 -2.35
H 1.65 1.41 1.55
H -1.79 2.24 -3.25
C -1.29 2.26 -2.29
C -0.04 0.87 -0.57
H -1.92 -1.81 -0.59
C 1.20 1.78 -0.52
C 1.94 -0.33 0.30
C -0.37 -0.61 2.25
H 3.10 1.52 0.56
C -0.41 -1.28 0.87
H 1.73 1.72 -1.48
H 0.47 -1.17 -1.06
H 1.12 -2.76 1.37
H 0.95 2.82 -0.34
H 2.21 -0.94 1.16
C -1.86 -1.33 0.39
H -1.56 0.16 -1.92
H -0.53 -3.27 1.72
H -2.01 2.60 -1.54
H -0.03 0.56 -2.68
H -2.30 -0.34 0.31
H 0.05 -3.24 0.05
C 2.06 1.17 0.57
C 0.47 -0.54 -0.16
H -0.72 0.42 2.20
H -1.01 -1.15 2.94
H -2.46 -1.91 1.09
H -0.74 1.22 0.19
C -0.74 0.89 -1.92
C 0.09 -2.72 1.01

Rotational constants (GHz): 1.426, 0.854, 0.645